Proton affinities of C#CCBCB(O)O (calculated, gas phase, 298.15 K, from a machine-learned potential, ±0.5 kcal/mol)

ion formed	atom	proton affinity (kcal/mol)
C#CCBCB(O)[OH2+]	O	193.2